## Reaction enthalpies from bond strengths, computed (gas phase, 298.15 K, bond dissociation enthalpies in kJ/mol, from a machine-learned potential, ±3 kJ/mol)

COC(=O)Cc1cnccc1Nc1ccnnc1 + ClCl → Cl + COC(=O)Cc1cnc(Cl)cc1Nc1ccnnc1: ΔH -127.9 kJ/mol
  broken: H-C in COC(=O)Cc1cnccc1Nc1ccnnc1 451.2, Cl-Cl in ClCl 242.0
  formed: H-Cl in Cl 431.1, C-Cl in COC(=O)Cc1cnc(Cl)cc1Nc1ccnnc1 390.0

COC(=O)Cc1cnnc(B(O)O)n1 + S → COC(=O)CS + OB(O)c1nccnn1: ΔH 78.9 kJ/mol
  broken: C-C in COC(=O)Cc1cnnc(B(O)O)n1 392.5, S-H in S 380.5
  formed: C-S in COC(=O)CS 288.7, C-H in OB(O)c1nccnn1 405.4